Distorted molecules, computed positions (Å) and forces (eV/Å, ±0.009). Atoms in the order of the SMILES, hydrogens last

N#Cc1ccc(CC(=O)C[C@@H](O)CO)cc1

Energy above the relaxed shape: 0.155 eV

atom x y z Fx Fy Fz
N1 0.083 -5.753 -2.217 0.018 -0.066 -0.016
C2 -0.221 -4.669 -1.947 -0.010 0.052 0.018
C3 -0.597 -3.327 -1.612 -0.006 0.111 -0.022
C4 -1.289 -3.074 -0.428 0.880 2.879 -2.332
C5 -1.654 -1.772 -0.112 0.031 0.007 -0.059
C6 -1.341 -0.716 -0.965 0.003 -0.013 0.009
C7 -1.717 0.704 -0.621 -0.036 0.015 0.011
C8 -0.459 1.510 -0.361 0.037 0.016 -0.037
O9 0.019 2.212 -1.231 -0.020 -0.019 0.033
C10 0.170 1.360 0.999 0.012 0.035 0.001
C11 1.576 1.933 1.089 -0.003 -0.007 0.013
O12 1.587 3.318 0.781 0.011 -0.015 0.034
C13 2.132 1.824 2.495 -0.025 0.023 -0.019
O14 1.344 2.554 3.414 0.004 -0.010 0.007
C15 -0.643 -0.980 -2.146 -0.005 -0.002 0.002
C16 -0.272 -2.275 -2.473 0.006 -0.042 -0.006
H17 -1.518 -3.826 0.180 -0.905 -2.959 2.400
H18 -2.194 -1.578 0.805 -0.005 0.001 0.008
H19 -2.352 0.714 0.265 0.007 -0.003 -0.008
H20 -2.247 1.170 -1.450 0.003 0.006 -0.003
H21 0.168 0.299 1.265 -0.003 -0.005 0.006
H22 -0.475 1.864 1.726 0.002 -0.013 -0.005
H23 2.235 1.387 0.405 -0.001 0.000 -0.002
H24 1.224 3.401 -0.107 -0.008 0.000 -0.027
H25 3.162 2.186 2.490 0.011 -0.005 -0.001
H26 2.128 0.787 2.826 0.001 -0.004 0.001
H27 1.297 3.451 3.072 0.000 0.005 -0.004
H28 -0.390 -0.163 -2.808 0.004 0.001 -0.004
H29 0.265 -2.480 -3.387 -0.004 0.010 0.003

O=C(O)CCC=C=CCF

Energy above the relaxed shape: 3.972 eV

atom x y z Fx Fy Fz
O1 1.414 -1.622 -0.108 -6.046 1.120 -3.113
C2 0.092 -1.325 -0.895 15.028 -3.736 8.745
O3 0.352 -0.608 -1.802 -2.137 4.693 -7.104
C4 -0.974 -1.874 -0.321 -5.923 -1.494 0.482
C5 -1.857 -0.672 0.061 -0.924 0.201 0.384
C6 -1.221 0.150 1.157 0.002 0.001 0.037
C7 -0.387 1.122 0.895 0.027 -0.025 -0.025
C8 0.506 2.019 0.556 -0.047 0.017 -0.047
C9 1.927 1.625 0.308 0.110 -0.078 0.159
F10 2.160 1.557 -1.079 -0.094 -0.048 -0.133
H11 1.214 -0.175 -1.884 0.381 -0.555 0.936
H12 -0.857 -2.559 0.514 0.775 0.263 -0.286
H13 -1.425 -2.403 -1.159 -0.992 -0.394 0.090
H14 -2.008 -0.053 -0.819 -0.065 0.028 -0.013
H15 -2.830 -1.038 0.388 -0.013 0.063 -0.004
H16 -1.403 -0.128 2.188 -0.004 -0.016 -0.040
H17 0.222 3.054 0.409 -0.008 -0.009 0.002
H18 2.142 0.640 0.712 -0.054 -0.066 -0.050
H19 2.626 2.363 0.696 -0.018 0.033 -0.021

C=C(C)[C@@H]1N[C@@H]1[C@H]1CO1

Energy above the relaxed shape: 0.253 eV

atom x y z Fx Fy Fz
C1 -0.038 2.323 -0.077 -0.531 2.886 1.703
C2 0.444 1.312 -0.710 1.184 -2.798 -1.909
C3 1.911 1.094 -1.058 -0.611 -0.827 1.752
C4 -0.442 0.192 -1.154 0.039 -0.313 1.099
N5 -1.759 0.101 -0.567 -1.395 -0.579 -0.543
C6 -0.819 -0.976 -0.251 0.376 0.307 -0.623
C7 -0.361 -1.023 1.152 0.605 0.240 0.567
C8 -0.519 -2.229 1.972 0.544 0.937 -0.086
O9 0.759 -1.901 1.375 -0.418 -0.064 0.292
H10 -1.094 2.413 0.164 0.203 -0.095 -0.071
H11 0.634 3.127 0.253 -0.408 -0.312 -0.135
H12 2.497 1.929 -0.711 0.243 0.331 -0.001
H13 2.061 0.955 -2.114 0.086 -0.247 -0.352
H14 2.246 0.187 -0.460 -0.204 0.886 -1.013
H15 -0.384 -0.091 -2.173 0.291 -0.125 -0.919
H16 -2.443 -0.258 -1.259 0.578 0.524 0.631
H17 -0.919 -1.951 -0.757 -0.020 0.544 0.379
H18 -0.247 -0.064 1.684 -0.268 -0.453 -0.490
H19 -0.581 -2.111 3.053 0.069 -0.215 -0.243
H20 -0.986 -3.065 1.511 -0.361 -0.627 -0.037

COC(=O)/N=C\C=C\F

Energy above the relaxed shape: 5.701 eV

atom x y z Fx Fy Fz
C1 -3.011 -0.144 0.099 3.337 -4.222 -7.091
O2 -1.630 -0.904 0.035 -3.614 0.124 0.159
C3 -0.738 -0.477 0.877 -0.740 4.654 -1.190
O4 -1.006 0.621 1.560 2.744 -5.425 -1.799
N5 0.433 -1.266 0.487 -22.918 -7.088 7.864
C6 1.452 -0.920 0.395 15.272 11.963 -5.845
C7 1.628 0.408 -0.359 -3.297 0.948 3.136
C8 2.779 0.674 -0.750 8.382 3.426 -2.193
F9 3.297 1.951 -1.290 -2.032 -2.187 0.740
H10 -2.821 0.738 -0.384 0.402 2.728 0.054
H11 -3.534 -0.714 -0.764 0.524 0.498 1.820
H12 -3.466 -0.249 0.952 -2.054 -0.102 4.717
H13 2.216 -1.508 0.387 5.170 -3.604 0.048
H14 0.913 1.256 -0.298 -0.016 -1.187 -0.245
H15 3.758 0.182 -0.609 -1.157 -0.526 -0.173